Relaxed molecules: calculated positions (Å); atoms in the order of the SMILES, hydrogens last

**Cc1ccc([C@@H]2C=C([S@](C)=O)C2)cc1**

28
Cc1ccc([C@@H]2C=C([S@](C)=O)C2)cc1
C -3.84 -2.97 0.65
C -2.55 -2.25 0.37
C -2.19 -1.12 1.11
C -1.01 -0.44 0.84
C -0.15 -0.86 -0.18
C 1.10 -0.11 -0.50
C 1.84 0.55 0.65
C 1.70 1.79 0.15
S 2.20 3.34 0.80
C 3.28 3.77 -0.58
O 3.07 3.06 1.96
C 0.91 1.35 -1.07
C -0.51 -1.99 -0.92
C -1.70 -2.67 -0.65
H -4.04 -3.02 1.72
H -3.81 -3.98 0.25
H -4.68 -2.45 0.18
H -2.83 -0.78 1.91
H -0.74 0.42 1.44
H 1.75 -0.71 -1.13
H 2.30 0.18 1.55
H 3.69 4.75 -0.37
H 2.69 3.80 -1.50
H 4.07 3.02 -0.64
H -0.13 1.67 -1.09
H 1.38 1.53 -2.04
H 0.14 -2.33 -1.71
H -1.95 -3.54 -1.23

Angles: C1–C2–C3 121°, C1–C2–C14 121°, C3–C2–C14 118°, C2–C3–C4 121°, C3–C4–C5 121°, C4–C5–C6 121°, C4–C5–C13 118°, C6–C5–C13 121°, C5–C6–C7 118°, C5–C6–C12 116°, C7–C6–C12 86°, C6–C7–C8 94°, C7–C8–S9 130°, C7–C8–C12 95°, S9–C8–C12 135°, C8–S9–C10 96°, C8–S9–O11 107°, C10–S9–O11 107°, C6–C12–C8 85°, C5–C13–C14 121°, C2–C14–C13 121°

**Br[C@@H]1CC[C@H]([C@@H]2CO2)C1**

20
Br[C@@H]1CC[C@H]([C@@H]2CO2)C1
Br -1.73 -0.99 2.14
C -0.60 0.58 1.80
C -1.28 1.51 0.81
C -1.04 0.82 -0.54
C 0.36 0.18 -0.42
C 0.40 -1.19 -1.02
C 1.60 -1.70 -1.70
O 0.45 -1.25 -2.45
C 0.68 0.16 1.10
H -0.44 1.01 2.79
H -0.75 2.46 0.84
H -2.33 1.69 1.03
H -1.79 0.04 -0.69
H -1.10 1.51 -1.38
H 1.09 0.79 -0.95
H -0.27 -1.92 -0.58
H 1.78 -2.76 -1.75
H 2.46 -1.05 -1.78
H 1.06 -0.80 1.44
H 1.45 0.91 1.32

Angles: Br1–C2–C3 110°, Br1–C2–C9 110°, C3–C2–C9 104°, C2–C3–C4 103°, C3–C4–C5 105°, C4–C5–C6 112°, C4–C5–C9 106°, C6–C5–C9 112°, C5–C6–C7 122°, C5–C6–O8 116°, C7–C6–O8 60°, C6–C7–O8 59°, C6–O8–C7 61°, C2–C9–C5 106°

C5 [C@H]: H15, C6, C9 anticlockwise seen from C4

**O=C=C/C=C/OC(F)(F)F**

13
O=C=C/C=C/OC(F)(F)F
O 2.74 3.22 -1.37
C 2.20 2.40 -0.74
C 1.58 1.47 -0.03
C 0.46 0.71 -0.54
C -0.15 -0.23 0.17
O -1.22 -0.91 -0.40
C -1.79 -1.84 0.38
F -2.78 -2.40 -0.30
F -2.29 -1.33 1.50
F -0.94 -2.80 0.74
H 1.97 1.32 0.97
H 0.11 0.91 -1.55
H 0.11 -0.51 1.18

Angles: O1–C2–C3 180°, C2–C3–C4 123°, C3–C4–C5 123°, C4–C5–O6 119°, C5–O6–C7 115°, O6–C7–F8 108°, O6–C7–F9 113°, O6–C7–F10 113°, F8–C7–F9 108°, F8–C7–F10 108°, F9–C7–F10 107°

C4=C5 E: C3 and O6 on opposite sides

**NCc1cccc(C(F)F)c1**

20
NCc1cccc(C(F)F)c1
N -1.57 -2.34 1.57
C -1.69 -0.92 1.25
C -0.63 -0.49 0.27
C -0.24 -1.32 -0.78
C 0.71 -0.90 -1.70
C 1.29 0.36 -1.59
C 0.90 1.20 -0.54
C 1.56 2.54 -0.38
F 0.71 3.42 0.22
F 1.89 3.06 -1.59
C -0.04 0.77 0.38
H -0.72 -2.50 2.10
H -2.34 -2.63 2.15
H -1.65 -0.26 2.12
H -2.67 -0.78 0.78
H -0.68 -2.30 -0.85
H 1.00 -1.55 -2.51
H 2.02 0.70 -2.30
H 2.47 2.51 0.21
H -0.34 1.43 1.19

Angles: N1–C2–C3 111°, C2–C3–C4 121°, C2–C3–C11 120°, C4–C3–C11 119°, C3–C4–C5 121°, C4–C5–C6 120°, C5–C6–C7 119°, C6–C7–C8 120°, C6–C7–C11 120°, C8–C7–C11 120°, C7–C8–F9 110°, C7–C8–F10 111°, F9–C8–F10 107°, C3–C11–C7 121°